Calculated bonds broken and formed (gas phase, 298.15 K, bond dissociation enthalpies in kcal/mol, ±0.4 kcal/mol)

N=CC(N)=O + C (methane) -> CN (methylamine) + N=CC=O
Broken: N-C in N=CC(N)=O 103.6, C-H in C (methane) 104.7
Formed: N-C in CN (methylamine) 84.2, C-H in N=CC=O 92.0
ΔH = 208.3 - 176.2 = 32.1 kcal/mol